Calculated reaction enthalpies from bond strengths (isolated molecules, 298.15 K, bond dissociation enthalpies in kJ/mol, from a machine-learned potential, ±2 kJ/mol)

O=C(O)c1ncsn1 + methane (C) → methanol (CO) + O=Cc1ncsn1: ΔH 124.4 kJ/mol
  broken: O-C in O=C(O)c1ncsn1 458.8, C-H in methane (C) 438.0
  formed: O-C in methanol (CO) 384.1, C-H in O=Cc1ncsn1 388.3

O=C(O)c1nn[nH]n1 + ammonia (N) → NC(=O)c1nn[nH]n1 + water (O): ΔH -24.1 kJ/mol
  broken: C-O in O=C(O)c1nn[nH]n1 457.3, N-H in ammonia (N) 448.6
  formed: C-N in NC(=O)c1nn[nH]n1 433.6, O-H in water (O) 496.4

O=C(O)c1nnco1 + hydrogen ([H][H]) → O=Cc1nnco1 + water (O): ΔH 7.6 kJ/mol
  broken: C-O in O=C(O)c1nnco1 460.7, H-H in hydrogen ([H][H]) 435.4
  formed: C-H in O=Cc1nnco1 392.1, O-H in water (O) 496.4

O=C(O)c1nnno1 + chloromethane (CCl) → methanol (CO) + O=C(Cl)c1nnno1: ΔH 80.6 kJ/mol
  broken: O-C in O=C(O)c1nnno1 461.8, C-Cl in chloromethane (CCl) 349.7
  formed: O-C in methanol (CO) 384.1, C-Cl in O=C(Cl)c1nnno1 346.8